Calculated reaction energies (isolated molecules, 298.15 K, from a machine-learned potential, ±2 kJ/mol)

reaction: reaction enthalpy (kJ/mol)
- C=C(O)C[Si](C)(C)C + hydrogen chloride (Cl) = CC(O)(Cl)C[Si](C)(C)C: -61.0
- C=C(O)C[Si](C)(C)C + water (O) = C[Si](C)(C)CC(O)CO: -16.0
- C=C(O)C[Si](C)(C)C + hydrogen chloride (Cl) = C[Si](C)(C)CC(O)CCl: -41.7
- C=C(O)C[Si](C)(C)C + chlorine (ClCl) = C=C(O)C[Si](C)(C)CCl + hydrogen chloride (Cl): -109.9